Calculated dissociation curves of NCO[SiH2]CF and fluorobenzene (Fc1ccccc1), Si···C (isolated molecules, molecules kept rigid in the shapes that they have in contact, zero with the same shapes far apart, from a machine-learned potential, ±0.4 kJ/mol)

{"distance_angstrom": 3.26, "interaction_energy_kj_per_mol": -12}
{"distance_angstrom": 3.46, "interaction_energy_kj_per_mol": -21}
{"distance_angstrom": 3.66, "interaction_energy_kj_per_mol": -23}
{"distance_angstrom": 3.86, "interaction_energy_kj_per_mol": -22}
{"distance_angstrom": 4.06, "interaction_energy_kj_per_mol": -20}
{"distance_angstrom": 4.36, "interaction_energy_kj_per_mol": -15}
{"distance_angstrom": 4.66, "interaction_energy_kj_per_mol": -12}
{"distance_angstrom": 5.16, "interaction_energy_kj_per_mol": -7}
{"distance_angstrom": 5.66, "interaction_energy_kj_per_mol": -4}
{"distance_angstrom": 6.66, "interaction_energy_kj_per_mol": -2}
{"distance_angstrom": 7.66, "interaction_energy_kj_per_mol": -1}
{"distance_angstrom": 9.66, "interaction_energy_kj_per_mol": 0}